Geometry, calculated (isolated molecules, Å, at the energy minimum)

O=C(CCF)/N=C/c1ccc([N+](=O)[O-])cc1, C10H9FN2O3:

25
O=C(CCF)/N=C/c1ccc([N+](=O)[O-])cc1 C10H9FN2O3
H 2.675 -0.626 -0.262
H -2.491 2.992 -2.830
C 0.610 -0.565 0.321
O -1.030 -1.126 -3.517
H -1.352 -0.528 1.178
F -0.562 2.428 -2.854
H -1.905 2.110 -1.398
H 0.906 -0.472 -1.846
N 2.032 -0.881 4.281
C 1.538 -0.773 2.900
H -0.504 -0.723 3.531
C -0.294 -0.591 1.387
C 2.458 -0.750 1.866
C -2.309 0.861 -3.114
H 3.512 -0.811 2.085
N -1.093 -0.335 -1.356
H -3.317 0.624 -2.764
C 0.167 -0.698 2.687
H -2.326 0.932 -4.198
C 0.143 -0.454 -1.065
C -1.876 2.163 -2.485
O 3.242 -0.923 4.446
C -1.405 -0.287 -2.736
O 1.202 -0.921 5.176
C 1.980 -0.646 0.567

Rotational constants (GHz): 1.448, 0.190, 0.188

O=C(CCF)/N=C/c1ccncc1, C9H9FN2O:

22
O=C(CCF)/N=C/c1ccncc1 C9H9FN2O
C 0.594 0.589 -0.075
C 0.335 0.053 -3.769
C -1.339 0.307 -1.640
C 0.035 0.377 -1.416
C 0.141 -0.009 3.287
O 1.247 1.892 2.336
H -0.855 0.260 3.644
H -2.030 0.405 -0.816
C 0.888 0.247 -2.507
C 0.512 0.948 2.180
H -2.847 0.056 -3.145
F 1.357 -1.774 2.292
H 1.961 0.295 -2.380
H 0.849 0.130 4.101
C -1.787 0.112 -2.937
H -0.080 -2.123 3.653
C 0.114 -1.446 2.824
N -0.147 0.689 0.957
H 1.681 0.655 0.001
H -0.627 -1.599 2.042
H 0.974 -0.051 -4.635
N -0.977 -0.015 -3.996

Rotational constants (GHz): 1.727, 0.369, 0.356